Calculated geometry (gas phase, Å, at the energy minimum)

28
C10H17Br
C 2.010 -1.197 -0.047
H -0.671 -0.966 2.140
H 2.152 -3.044 1.197
H -0.369 3.515 -1.186
C -0.761 1.644 -0.158
C 0.705 -1.946 -0.090
C -0.060 2.988 -0.283
H 0.728 -2.780 -0.778
H -1.843 1.816 -0.133
H 1.022 2.848 -0.330
C 1.626 -2.108 1.087
H -0.819 1.252 -2.282
H -0.718 1.531 1.988
C -0.986 -0.462 1.226
H -1.358 -2.225 0.103
H 0.614 0.624 -1.484
C -0.378 0.935 1.139
H 0.710 0.887 1.218
H -2.218 -0.452 -1.188
C -1.138 -0.586 -1.226
H -0.277 3.626 0.574
H 1.350 -1.635 2.018
C -0.693 -1.361 0.015
C -0.463 0.763 -1.375
H 2.781 -1.529 -0.726
H -2.073 -0.357 1.295
H 2.016 -0.138 0.146
Br -0.886 -1.643 -2.861

Structure: C[C@@H]1CC[C@H](C2CC2)[C@H](Br)C1

24
C8H14O2
H 1.110 -1.278 -1.543
C 0.311 -1.617 0.407
C -0.613 -0.049 -1.336
H 0.885 -2.535 0.533
H -0.622 0.146 -2.415
C 0.080 1.122 -0.630
O -0.500 -2.451 -1.743
H -0.743 0.758 1.312
H 1.064 1.867 2.608
H 1.955 2.172 1.118
H 1.065 1.272 -1.081
C 0.956 2.037 1.538
H -1.389 -2.515 -1.376
H 0.405 2.967 1.397
H 1.120 -0.631 2.150
H -0.485 2.044 -0.796
O -2.685 -1.068 -0.600
C 0.122 -1.366 -1.084
H -2.583 0.893 -1.002
C 1.008 -0.440 1.081
H 2.020 -0.329 0.674
C -2.068 -0.085 -0.944
C 0.253 0.868 0.865
H -0.667 -1.781 0.866

Structure: C[C@@H]1CC[C@@H](O)[C@@H](C=O)C1